## Bond lengths and angles, calculated (isolated molecules, atoms numbered as in the SMILES, hydrogens last)

### COC(=O)[C@H]1CCCC[C@](C#Cc2cnsc2)(C(N)=O)CC1

bond: length (Å)
C1-O2: 1.430
O2-C3: 1.343
C3=O4: 1.206
C3-C5: 1.514
C5-C6: 1.533
C6-C7: 1.528
C7-C8: 1.529
C8-C9: 1.534
C9-C10: 1.544
C10-C11: 1.467
C11#C12: 1.210
C12-C13: 1.423
C13:C14: 1.425
C14:N15: 1.315
N15:S16: 1.644
S16:C17: 1.693
C10-C18: 1.541
C18-N19: 1.354
C18=O20: 1.216
C10-C21: 1.551
C21-C22: 1.523
C22-C5: 1.540
C17:C13: 1.377

angle: value (degrees)
C1-O2-C3: 114.6
O2-C3-O4: 123.0
O2-C3-C5: 110.8
O4-C3-C5: 126.2
C3-C5-C6: 111.1
C3-C5-C22: 106.5
C6-C5-C22: 114.1
C5-C6-C7: 114.9
C6-C7-C8: 118.4
C7-C8-C9: 115.1
C8-C9-C10: 115.2
C9-C10-C11: 108.5
C9-C10-C18: 108.3
C9-C10-C21: 114.7

### CC(=O)NCSc1c([C@H](C)OCO)noc1C(F)(F)F

bond: length (Å)
C1-C2: 1.503
C2=O3: 1.222
C2-N4: 1.361
N4-C5: 1.431
C5-S6: 1.830
S6-C7: 1.745
C7:C8: 1.435
C8-C9: 1.506
C9-C10: 1.518
C9-O11: 1.403
O11-C12: 1.416
C12-O13: 1.393
C8:N14: 1.305
N14:O15: 1.402
O15:C16: 1.333
C16-C17: 1.501
C17-F18: 1.330
C17-F19: 1.343
C17-F20: 1.325
C16:C7: 1.357

angle: value (degrees)
C1-C2-O3: 121.7
C1-C2-N4: 116.0
O3-C2-N4: 122.3
C2-N4-C5: 121.3
N4-C5-S6: 113.3
C5-S6-C7: 99.4
S6-C7-C8: 129.4
S6-C7-C16: 127.7
C8-C7-C16: 102.9
C7-C8-C9: 126.4
C7-C8-N14: 111.3
C9-C8-N14: 122.3
C8-C9-C10: 110.1
C8-C9-O11: 113.0

### CO[C@H]1[C@@H](CO)CC[C@]1(S)C(=O)O

bond: length (Å)
C1-O2: 1.417
O2-C3: 1.409
C3-C4: 1.553
C4-C5: 1.523
C5-O6: 1.419
C4-C7: 1.535
C7-C8: 1.523
C8-C9: 1.543
C9-S10: 1.825
C9-C11: 1.516
C11=O12: 1.204
C11-O13: 1.344
C9-C3: 1.556

angle: value (degrees)
C1-O2-C3: 113.2
O2-C3-C4: 110.6
O2-C3-C9: 115.8
C4-C3-C9: 106.0
C3-C4-C5: 114.1
C3-C4-C7: 105.8
C5-C4-C7: 113.5
C4-C5-O6: 113.1
C4-C7-C8: 104.4
C7-C8-C9: 103.2
C8-C9-S10: 111.7
C8-C9-C11: 108.6
C8-C9-C3: 101.6
S10-C9-C11: 109.0

### CO[C@H]1[C@@H](CO)CC[C@@]1(S)C(=O)O

bond: length (Å)
C1-O2: 1.419
O2-C3: 1.420
C3-C4: 1.532
C4-C5: 1.508
C5-O6: 1.424
C4-C7: 1.545
C7-C8: 1.542
C8-C9: 1.533
C9-S10: 1.824
C9-C11: 1.510
C11=O12: 1.205
C11-O13: 1.343
C9-C3: 1.534

angle: value (degrees)
C1-O2-C3: 113.4
O2-C3-C4: 110.5
O2-C3-C9: 106.1
C4-C3-C9: 103.3
C3-C4-C5: 113.4
C3-C4-C7: 104.9
C5-C4-C7: 112.9
C4-C5-O6: 108.0
C4-C7-C8: 106.5
C7-C8-C9: 104.8
C8-C9-S10: 107.9
C8-C9-C11: 116.4
C8-C9-C3: 102.5
S10-C9-C11: 107.0